Proton affinities, computed (gas phase, 298.15 K, ±0.02 eV):

**C#CCC1C=COC=C1**

| ion formed | atom | proton affinity (eV) |
| --- | --- | --- |
| C#CCC1C=C[OH+]C=C1 | O | 7.759 |

**CSc1nc(CN)cs1**

| ion formed | atom | proton affinity (eV) |
| --- | --- | --- |
| CSc1[nH+]c(CN)cs1 | N | 9.919 |
| CSc1nc(C[NH3+])cs1 | N | 9.756 |
| C[SH+]c1nc(CN)cs1 | S | 8.369 |

**O=CC=CC1CC1F**

| ion formed | atom | proton affinity (eV) |
| --- | --- | --- |
| [OH+]=CC=CC1CC1F | O | 8.748 |

**COC(C)CCF**

| ion formed | atom | proton affinity (eV) |
| --- | --- | --- |
| C[OH+]C(C)CCF | O | 8.817 |